Conformers of NN[C@@H]1CC[C@H]2C[C@H]2S1 (calculated, gas phase, atoms numbered as in the SMILES, hydrogens last, ±0.004 eV)

conformer: shape | energy above the lowest (eV)
- 1: H10-N1-N2-C3 81°; N1-N2-C3-C4 -180° | 0.000
- 2: H10-N1-N2-C3 34°; N1-N2-C3-C4 -168° | 0.107
- 3: H10-N1-N2-C3 -88°; N1-N2-C3-C4 -70° | 0.113
- 4: H10-N1-N2-C3 34°; N1-N2-C3-C4 90° | 0.142
- 5: H10-N1-N2-C3 84°; N1-N2-C3-C4 -177° | 0.185